# Bond lengths and angles, calculated (isolated molecules, atoms numbered as in the SMILES, hydrogens last)

## O=[N+]([O-])/C(Cc1ccncc1)=N\O

| bond | length (Å) |
| --- | --- |
| O1=N2 | 1.223 |
| N2-O3 | 1.215 |
| N2-C4 | 1.479 |
| C4-C5 | 1.492 |
| C5-C6 | 1.508 |
| C6:C7 | 1.391 |
| C7:C8 | 1.388 |
| C8:N9 | 1.336 |
| N9:C10 | 1.334 |
| C10:C11 | 1.391 |
| C4=N12 | 1.268 |
| N12-O13 | 1.385 |
| C11:C6 | 1.389 |

| angle | value (degrees) |
| --- | --- |
| O1-N2-O3 | 126.8 |
| O1-N2-C4 | 115.4 |
| O3-N2-C4 | 117.7 |
| N2-C4-C5 | 115.4 |
| N2-C4-N12 | 121.7 |
| C5-C4-N12 | 122.9 |
| C4-C5-C6 | 111.7 |
| C5-C6-C7 | 120.9 |
| C5-C6-C11 | 121.3 |
| C7-C6-C11 | 117.8 |
| C6-C7-C8 | 118.9 |
| C7-C8-N9 | 123.8 |
| C8-N9-C10 | 116.8 |
| N9-C10-C11 | 123.8 |

## CO[C@@H]1[C@@H](C(N)=O)C[C@@H]2NCCC[C@]2(C)[C@@H]1S

| bond | length (Å) |
| --- | --- |
| C1-O2 | 1.412 |
| O2-C3 | 1.423 |
| C3-C4 | 1.530 |
| C4-C5 | 1.524 |
| C5-N6 | 1.360 |
| C5=O7 | 1.218 |
| C4-C8 | 1.527 |
| C8-C9 | 1.525 |
| C9-N10 | 1.464 |
| N10-C11 | 1.463 |
| C11-C12 | 1.524 |
| C12-C13 | 1.528 |
| C13-C14 | 1.537 |
| C14-C15 | 1.531 |
| C14-C16 | 1.549 |
| C16-S17 | 1.821 |
| C16-C3 | 1.529 |
| C14-C9 | 1.554 |

| angle | value (degrees) |
| --- | --- |
| C1-O2-C3 | 112.4 |
| O2-C3-C4 | 108.9 |
| O2-C3-C16 | 110.0 |
| C4-C3-C16 | 111.9 |
| C3-C4-C5 | 111.3 |
| C3-C4-C8 | 109.6 |
| C5-C4-C8 | 112.9 |
| C4-C5-N6 | 115.0 |
| C4-C5-O7 | 123.3 |
| N6-C5-O7 | 121.6 |
| C4-C8-C9 | 111.4 |
| C8-C9-N10 | 108.9 |
| C8-C9-C14 | 112.3 |
| N10-C9-C14 | 113.9 |

## CC(C)(C)c1ccc(B(O)O)[nH]1

| bond | length (Å) |
| --- | --- |
| C1-C2 | 1.526 |
| C2-C3 | 1.532 |
| C2-C4 | 1.532 |
| C2-C5 | 1.504 |
| C5:C6 | 1.383 |
| C6:C7 | 1.415 |
| C7:C8 | 1.385 |
| C8-B9 | 1.537 |
| B9-O10 | 1.367 |
| B9-O11 | 1.367 |
| C8:N12 | 1.379 |
| N12:C5 | 1.363 |

| angle | value (degrees) |
| --- | --- |
| C1-C2-C3 | 109.1 |
| C1-C2-C4 | 109.1 |
| C1-C2-C5 | 109.5 |
| C3-C2-C4 | 109.4 |
| C3-C2-C5 | 109.8 |
| C4-C2-C5 | 110.0 |
| C2-C5-C6 | 131.3 |
| C2-C5-N12 | 121.8 |
| C6-C5-N12 | 106.9 |
| C5-C6-C7 | 107.5 |
| C6-C7-C8 | 108.3 |
| C7-C8-B9 | 133.0 |
| C7-C8-N12 | 105.9 |
| B9-C8-N12 | 121.1 |

## COC(=O)C[C@@]1(C#N)C[C@H](SC)C[C@@H](N(C)C)C1

| bond | length (Å) |
| --- | --- |
| C1-O2 | 1.434 |
| O2-C3 | 1.336 |
| C3=O4 | 1.206 |
| C3-C5 | 1.509 |
| C5-C6 | 1.547 |
| C6-C7 | 1.475 |
| C7#N8 | 1.157 |
| C6-C9 | 1.538 |
| C9-C10 | 1.527 |
| C10-S11 | 1.819 |
| S11-C12 | 1.799 |
| C10-C13 | 1.529 |
| C13-C14 | 1.525 |
| C14-N15 | 1.462 |
| N15-C16 | 1.452 |
| N15-C17 | 1.451 |
| C14-C18 | 1.532 |
| C18-C6 | 1.537 |

| angle | value (degrees) |
| --- | --- |
| C1-O2-C3 | 114.5 |
| O2-C3-O4 | 123.8 |
| O2-C3-C5 | 111.4 |
| O4-C3-C5 | 124.8 |
| C3-C5-C6 | 112.7 |
| C5-C6-C7 | 106.3 |
| C5-C6-C9 | 110.6 |
| C5-C6-C18 | 108.3 |
| C7-C6-C9 | 111.9 |
| C7-C6-C18 | 109.8 |
| C9-C6-C18 | 109.7 |
| C6-C7-N8 | 174.0 |
| C6-C9-C10 | 115.2 |
| C9-C10-S11 | 115.4 |

## NCCN(C=O)CC=O

| bond | length (Å) |
| --- | --- |
| N1-C2 | 1.456 |
| C2-C3 | 1.521 |
| C3-N4 | 1.451 |
| N4-C5 | 1.359 |
| C5=O6 | 1.216 |
| N4-C7 | 1.436 |
| C7-C8 | 1.513 |
| C8=O9 | 1.204 |

| angle | value (degrees) |
| --- | --- |
| N1-C2-C3 | 109.5 |
| C2-C3-N4 | 113.4 |
| C3-N4-C5 | 121.9 |
| C3-N4-C7 | 120.9 |
| C5-N4-C7 | 116.9 |
| N4-C5-O6 | 123.6 |
| N4-C7-C8 | 114.5 |
| C7-C8-O9 | 124.7 |